Deprotonation enthalpies, calculated (isolated molecules, 298.15 K, from a machine-learned potential, ±0.5 kcal/mol)

C#CC1CCN(C#N)C(=O)C1:

{"ion_formed": "C#CC1[CH-]C(=O)N(C#N)CC1", "atom": "C", "deprotonation_enthalpy_kcal_per_mol": 351.9}
{"ion_formed": "[C-]#CC1CCN(C#N)C(=O)C1", "atom": "C", "deprotonation_enthalpy_kcal_per_mol": 363.9}

C#CC1CCN(C(C)(C)C)C(=O)C1:

{"ion_formed": "C#CC1[CH-]C(=O)N(C(C)(C)C)CC1", "atom": "C", "deprotonation_enthalpy_kcal_per_mol": 370.3}
{"ion_formed": "[C-]#CC1CCN(C(C)(C)C)C(=O)C1", "atom": "C", "deprotonation_enthalpy_kcal_per_mol": 372.1}

C#CC1CCN(C(C)=O)C(=O)C1:

{"ion_formed": "C#CC1[CH-]C(=O)N(C(C)=O)CC1", "atom": "C", "deprotonation_enthalpy_kcal_per_mol": 355.0}
{"ion_formed": "C#CC1CCN(C([CH2-])=O)C(=O)C1", "atom": "C", "deprotonation_enthalpy_kcal_per_mol": 364.5}
{"ion_formed": "[C-]#CC1CCN(C(C)=O)C(=O)C1", "atom": "C", "deprotonation_enthalpy_kcal_per_mol": 369.4}

C#CC1CCN(C(C)C)C(=O)C1:

{"ion_formed": "C#CC1[CH-]C(=O)N(C(C)C)CC1", "atom": "C", "deprotonation_enthalpy_kcal_per_mol": 371.1}
{"ion_formed": "[C-]#CC1CCN(C(C)C)C(=O)C1", "atom": "C", "deprotonation_enthalpy_kcal_per_mol": 372.8}

C#CC1CCN(C(F)(F)F)C(=O)C1:

{"ion_formed": "C#CC1[CH-]C(=O)N(C(F)(F)F)CC1", "atom": "C", "deprotonation_enthalpy_kcal_per_mol": 358.0}
{"ion_formed": "[C-]#CC1CCN(C(F)(F)F)C(=O)C1", "atom": "C", "deprotonation_enthalpy_kcal_per_mol": 367.7}

C#CC1CCN(C)C(=O)C1:

{"ion_formed": "C#CC1[CH-]C(=O)N(C)CC1", "atom": "C", "deprotonation_enthalpy_kcal_per_mol": 371.6}
{"ion_formed": "[C-]#CC1CCN(C)C(=O)C1", "atom": "C", "deprotonation_enthalpy_kcal_per_mol": 372.5}

C#CC1CCN(C2CC2)C(=O)C1:

{"ion_formed": "C#CC1[CH-]C(=O)N(C2CC2)CC1", "atom": "C", "deprotonation_enthalpy_kcal_per_mol": 370.2}
{"ion_formed": "[C-]#CC1CCN(C2CC2)C(=O)C1", "atom": "C", "deprotonation_enthalpy_kcal_per_mol": 372.6}

C#CC1CCN(C=O)C(=O)C1:

{"ion_formed": "C#CC1[CH-]C(=O)N(C=O)CC1", "atom": "C", "deprotonation_enthalpy_kcal_per_mol": 352.6}
{"ion_formed": "[C-]#CC1CCN(C=O)C(=O)C1", "atom": "C", "deprotonation_enthalpy_kcal_per_mol": 367.7}